# Reaction thermochemistry (calculated, isolated molecules, 298.15 K, ±0.03 eV)

reaction: type | heat of reaction (eV) | ΔG (eV)
O=C(S)CCC(=O)c1ccco1 + hydroxylamine (NO) ⇌ O=C(S)CCC(=NO)c1ccco1 + water (O): oxime formation | -0.431 | -0.349
O=C(S)CCC(=O)c1ccco1 + methane (C) ⇌ 2-methylfuran (Cc1ccco1) + O=CCCC(=O)S: exchange of groups with methane | 0.418 | 0.293
O=C(S)CCC(=O)c1ccco1 + methane (C) ⇌ CC(=O)S + CCC(=O)c1ccco1: exchange of groups with methane | 0.146 | -0.009
O=C(S)CCC(=O)c1ccco1 + methylamine (CN) ⇌ CN=C(CCC(=O)S)c1ccco1 + water (O): imine formation with methylamine | -0.018 | 0.067
O=C(S)CCC(=O)c1ccco1 + chlorine (ClCl) ⇌ O=C(CC(Cl)C(=O)S)c1ccco1 + hydrogen chloride (Cl): chlorination of a saturated carbon | -1.114 | -1.088
O=C(S)CCC(=O)c1ccco1 + chlorine (ClCl) ⇌ O=C(S)CCC(=O)c1occc1Cl + hydrogen chloride (Cl): chlorination of the aromatic ring | -1.060 | -1.026
O=C(S)CCC(=O)c1ccco1 + hydrogen ([H][H]) ⇌ O=C(S)CCC(O)c1ccco1: hydrogenation of the C=O bond | -0.505 | -0.134
O=C(S)CCC(=O)c1ccco1 + nitric acid (O[N+](=O)[O-]) ⇌ O=C(S)CCC(=O)c1occc1[N+](=O)[O-] + water (O): nitration of the aromatic ring with nitric acid | -0.901 | -0.818